**Conformers of CC(=O)N[C@@H](C)c1cnc(OC(=O)[C@@]23CC[C@@H]2CCNC3)o1, calculated (gas phase, atoms numbered as in the SMILES, hydrogens last, from a machine-learned potential, ±0.4 kJ/mol)**

{"conformer": "1", "shape": "C1-C2-N4-C5 177°; C2-N4-C5-C6 81°; N4-C5-C7-C8 -117°; N9-C10-O11-C12 108°; C10-O11-C12-O13 -1°; C12 on C14 axial; C15 on C14 axial; C16 on C17 axial", "energy_above_the_lowest_kj_per_mol": 0.0}
{"conformer": "2", "shape": "C1-C2-N4-C5 180°; C2-N4-C5-C6 83°; N4-C5-C7-C8 -119°; N9-C10-O11-C12 103°; C10-O11-C12-O13 -1°", "energy_above_the_lowest_kj_per_mol": 6.5}
{"conformer": "3", "shape": "C1-C2-N4-C5 179°; C2-N4-C5-C6 82°; N4-C5-C7-C8 113°; N9-C10-O11-C12 -108°; C10-O11-C12-O13 0°", "energy_above_the_lowest_kj_per_mol": 7.4}
{"conformer": "4", "shape": "C1-C2-N4-C5 173°; C2-N4-C5-C6 155°; N4-C5-C7-C8 104°; N9-C10-O11-C12 100°; C10-O11-C12-O13 2°", "energy_above_the_lowest_kj_per_mol": 8.3}
{"conformer": "5", "shape": "C1-C2-N4-C5 -180°; C2-N4-C5-C6 82°; N4-C5-C7-C8 114°; N9-C10-O11-C12 -108°; C10-O11-C12-O13 0°", "energy_above_the_lowest_kj_per_mol": 14.4}